Computed geometry (isolated molecules, Å, at the energy minimum)

CC(=O)C[C@@H](O)[C@H](O)C[C@H]1CO1, C8H14O4:

Rotational constants (GHz): 2.074, 0.406, 0.386

26
CC(=O)C[C@@H](O)[C@H](O)C[C@H]1CO1
C -0.96 -1.33 -3.68
H 0.63 -0.93 2.04
C 0.39 -1.26 -0.03
C 0.11 -0.43 1.21
H -0.68 -1.97 -4.50
H 1.96 -1.92 -0.91
C -0.09 -1.61 -2.48
C 0.56 1.68 2.45
H -0.00 -2.26 0.15
O 1.80 -1.31 -0.18
H -2.00 -1.49 -3.41
H -1.51 0.22 2.04
O -0.77 1.85 2.99
H 0.30 3.63 3.45
O 0.73 -2.51 -2.49
H -1.34 -0.56 -1.10
H -0.39 3.53 1.75
H 1.27 1.34 3.19
O -1.29 -0.47 1.41
C -0.28 -0.71 -1.28
H 0.02 1.55 0.39
C -0.01 3.01 2.62
C 0.62 1.00 1.11
H 1.66 0.98 0.77
H 0.15 0.27 -1.54
H -0.86 -0.28 -3.97

CC(=O)C[C@@H](O)[C@@H](O)CCF, C7H13FO3:

Rotational constants (GHz): 2.778, 0.458, 0.408

24
CC(=O)C[C@@H](O)[C@@H](O)CCF
H -0.66 1.84 -0.03
H 1.58 0.67 -0.29
O -0.33 -0.18 -1.75
C 3.36 -1.36 -0.27
C -3.46 1.86 0.61
O -2.99 0.19 -1.01
H -3.04 2.87 0.57
H 2.00 -0.46 1.82
C 1.12 -0.25 0.10
H -1.26 -0.22 -2.01
F 3.68 -1.29 1.10
H -4.45 1.85 0.17
H -1.04 0.85 1.37
H 1.49 -2.36 0.02
C -2.56 0.91 -0.13
C -1.11 0.89 0.28
H -3.51 1.58 1.66
C -0.33 -0.26 -0.34
O 1.11 -0.23 1.52
H 3.76 -0.46 -0.73
H 1.67 -1.52 -1.52
C 1.87 -1.45 -0.45
H 3.88 -2.23 -0.67
H -0.78 -1.21 -0.01

CC(=O)C[C@@H](O)[C@H](O)CCF, C7H13FO3:

Rotational constants (GHz): 1.922, 0.509, 0.432

24
CC(=O)C[C@@H](O)[C@H](O)CCF
C 0.86 2.39 -0.33
F -1.66 -3.16 -1.12
H 0.46 -1.73 -0.93
H -1.67 -0.83 0.07
C -0.07 0.35 0.83
C -0.78 -0.99 0.68
C 1.28 3.09 -1.59
O -1.15 -1.47 1.96
C 0.09 -2.06 0.04
H 0.88 0.42 -1.12
H -1.16 -3.67 0.76
H 0.94 -2.25 0.69
H 1.69 4.07 -1.35
O -0.94 1.14 1.62
H 0.42 3.20 -2.26
H 0.87 0.18 1.38
C -0.67 -3.35 -0.16
H 2.03 2.50 -2.12
C 0.22 1.03 -0.49
H -0.46 1.95 1.82
H -0.71 1.16 -1.06
O 1.03 2.89 0.77
H -0.01 -4.14 -0.52
H -1.51 -0.72 2.43

CC(=O)C[C@@H](O)[C@@H](O)CCl, C6H11ClO3:

Rotational constants (GHz): 3.138, 0.450, 0.407

21
CC(=O)C[C@@H](O)[C@@H](O)CCl
H -1.19 0.28 -1.02
H 0.74 1.78 2.58
H -0.47 -0.03 1.35
O -0.68 -2.57 0.21
H 2.31 1.20 1.97
O 1.38 -0.81 0.85
C -0.93 -1.82 -0.71
H 1.02 -1.71 0.93
H -0.02 3.17 0.23
C 0.27 0.01 0.54
H 0.34 -0.36 -1.57
Cl 2.02 3.52 1.66
H -2.05 -3.30 -1.78
H 1.54 1.48 -0.34
C 0.79 1.43 0.46
C -0.39 -0.41 -0.76
C -1.80 -2.24 -1.86
H -1.30 -2.05 -2.81
H -2.72 -1.65 -1.86
O -0.32 2.26 0.16
C 1.45 1.83 1.76

CC(=O)C[C@@H](O)[C@H](O)CCl, C6H11ClO3:

Rotational constants (GHz): 2.517, 0.479, 0.454

21
CC(=O)C[C@@H](O)[C@H](O)CCl
C 0.20 -0.82 -0.45
Cl 3.50 -1.00 1.98
H -3.26 2.14 -1.38
C -0.56 0.42 -0.00
C -2.61 1.86 -0.56
H -2.08 2.74 -0.19
O -1.69 0.31 -2.10
O 0.92 -0.59 -1.64
H -1.02 0.26 0.98
H 1.11 -1.86 2.43
H 2.86 -0.13 -0.12
H 0.25 -0.41 -2.31
H 0.12 1.27 0.09
H -3.21 1.48 0.27
C 1.21 -1.32 0.58
H -0.53 -1.63 -0.59
H 1.64 -2.24 0.19
C 2.33 -0.32 0.80
H 1.97 0.60 1.24
O 0.48 -1.56 1.77
C -1.63 0.81 -1.00

CC(=O)C[C@@H](O)[C@H](O)CF, C6H11FO3:

Rotational constants (GHz): 1.641, 1.090, 0.769

21
CC(=O)C[C@@H](O)[C@H](O)CF
C 0.18 1.14 1.23
H 1.87 -0.12 1.23
O -0.74 0.80 1.95
C -0.46 -0.52 -2.11
H 1.59 2.74 1.17
H 1.03 -1.88 -0.25
C 0.52 2.58 0.99
C -0.85 -1.03 -0.74
H 1.49 0.54 -0.36
H -0.59 -1.16 1.90
O -1.44 -2.29 -0.97
H -1.44 -2.74 -0.11
O -0.14 -1.84 1.39
H -1.58 -0.33 -0.31
C 1.05 0.11 0.54
H 0.42 -1.03 -2.50
F -0.18 0.85 -2.04
C 0.32 -1.19 0.22
H -0.07 3.22 1.64
H 0.33 2.81 -0.05
H -1.29 -0.65 -2.80